**Computed deprotonation enthalpies (gas phase, 298.15 K, ±2 kJ/mol)**

COC(O)C(O)CCF:

ion formed        atom  deprotonation enthalpy (kJ/mol)
COC([O-])C(O)CCF  O     1468
COC(O)C([O-])CCF  O     1481

CCc1ccc(S)[nH]1:

ion formed          atom  deprotonation enthalpy (kJ/mol)
CCc1ccc([S-])[nH]1  S     1429
CCc1ccc(S)[n-]1     N     1466